Conformers (calculated, isolated molecules, atoms numbered as in the SMILES, hydrogens last, ±0.1 kcal/mol)

**COC(=O)NNc1cc(/C=C/c2[nH]cnc2C(F)(F)F)no1**

conformer: shape | energy above the lowest (kcal/mol)
1: C1-O2-C3-O4 1°; O2-C3-N5-N6 -169°; C3-N5-N6-C7 -90°; N5-N6-C7-C8 -19°; C8-C9-C10-C11 0° | 0.00
2: C1-O2-C3-O4 -3°; O2-C3-N5-N6 9°; C3-N5-N6-C7 -84°; N5-N6-C7-C8 -19°; C8-C9-C10-C11 0° | 1.16
3: C1-O2-C3-O4 1°; O2-C3-N5-N6 -170°; C3-N5-N6-C7 -93°; N5-N6-C7-C8 140°; C8-C9-C10-C11 1° | 1.60
4: C1-O2-C3-O4 0°; O2-C3-N5-N6 -169°; C3-N5-N6-C7 -91°; N5-N6-C7-C8 -19°; C8-C9-C10-C11 164° | 2.73
5: C1-O2-C3-O4 1°; O2-C3-N5-N6 -170°; C3-N5-N6-C7 -91°; N5-N6-C7-C8 -19°; C8-C9-C10-C11 -172° | 3.11

**COC(=O)NNc1cc(/C=C\c2[nH]cnc2C(F)(F)F)no1**

1: C1-O2-C3-O4 0°; O2-C3-N5-N6 -169°; C3-N5-N6-C7 -90°; N5-N6-C7-C8 -20°; C8-C9-C10-C11 176°; hydrogen bond N13-H···N21 1.82 Å | 0.00
2: C1-O2-C3-O4 1°; O2-C3-N5-N6 -169°; C3-N5-N6-C7 -91°; N5-N6-C7-C8 -19°; C8-C9-C10-C11 -179°; hydrogen bond N13-H···N21 1.83 Å | 0.02
3: C1-O2-C3-O4 -1°; O2-C3-N5-N6 169°; C3-N5-N6-C7 92°; N5-N6-C7-C8 19°; C8-C9-C10-C11 180°; hydrogen bond N13-H···N21 1.84 Å | 0.03
4: C1-O2-C3-O4 0°; O2-C3-N5-N6 169°; C3-N5-N6-C7 91°; N5-N6-C7-C8 20°; C8-C9-C10-C11 -179°; hydrogen bond N13-H···N21 1.84 Å | 0.03
5: C1-O2-C3-O4 0°; O2-C3-N5-N6 -173°; C3-N5-N6-C7 -117°; N5-N6-C7-C8 13°; C8-C9-C10-C11 179°; hydrogen bond N13-H···N21 1.84 Å | 3.03

**COC(=O)NNc1n[nH]cc1C(=O)O**

1: C1-O2-C3-O4 -1°; O2-C3-N5-N6 163°; C3-N5-N6-C7 -57°; N5-N6-C7-N8 -27°; C10-C11-C12-O13 177°; hydrogen bond N6-H···O13 2.23 Å | 0.00
2: C1-O2-C3-O4 1°; O2-C3-N5-N6 -162°; C3-N5-N6-C7 58°; N5-N6-C7-N8 26°; C10-C11-C12-O13 3° | 1.17
3: C1-O2-C3-O4 0°; O2-C3-N5-N6 22°; C3-N5-N6-C7 58°; N5-N6-C7-N8 -135°; C10-C11-C12-O13 -172°; hydrogen bond N5-H···O13 2.10 Å | 2.94
4: C1-O2-C3-O4 -2°; O2-C3-N5-N6 167°; C3-N5-N6-C7 -60°; N5-N6-C7-N8 -64°; C10-C11-C12-O13 -32°; hydrogen bond O14-H···O4 1.77 Å | 3.97

**COC(=O)NNc1nnn[nH]1**

1: C1-O2-C3-O4 0°; O2-C3-N5-N6 -167°; C3-N5-N6-C7 -91°; N5-N6-C7-N8 160° | 0.00
2: C1-O2-C3-O4 -1°; O2-C3-N5-N6 16°; C3-N5-N6-C7 -85°; N5-N6-C7-N8 156° | 0.60
3: C1-O2-C3-O4 1°; O2-C3-N5-N6 162°; C3-N5-N6-C7 -60°; N5-N6-C7-N8 -24° | 0.95
4: C1-O2-C3-O4 -1°; O2-C3-N5-N6 -175°; C3-N5-N6-C7 77°; N5-N6-C7-N8 119°; hydrogen bond N11-H···O4 2.17 Å | 1.16
5: C1-O2-C3-O4 -1°; O2-C3-N5-N6 18°; C3-N5-N6-C7 -127°; N5-N6-C7-N8 -158° | 2.83

**COC(=O)NS(=O)(=O)/C(=C\[C@H]1CCCSC1)c1noc(O)n1**

1: C1-O2-C3-O4 1°; O2-C3-N5-S6 -171°; C3-N5-S6-O7 171°; N5-S6-C9-C10 -131°; C9-C10-C11-C12 87° | 0.00
2: C1-O2-C3-O4 1°; O2-C3-N5-S6 7°; C3-N5-S6-O7 -179°; N5-S6-C9-C10 164°; C9-C10-C11-C12 -88°; C10 on C11 equatorial | 0.00
3: C1-O2-C3-O4 4°; O2-C3-N5-S6 23°; C3-N5-S6-O7 164°; N5-S6-C9-C10 -153°; C9-C10-C11-C12 99° | 0.78
4: C1-O2-C3-O4 5°; O2-C3-N5-S6 19°; C3-N5-S6-O7 46°; N5-S6-C9-C10 -64°; C9-C10-C11-C12 108° | 2.35

**COC(=O)NS(=O)(=O)[C@H]1CCOCN1**

1: C1-O2-C3-O4 0°; O2-C3-N5-S6 174°; C3-N5-S6-O7 -164°; N5-S6-C9-C10 -177°; S6 on C9 equatorial | 0.00
2: C1-O2-C3-O4 4°; O2-C3-N5-S6 20°; C3-N5-S6-O7 -174°; N5-S6-C9-C10 176°; S6 on C9 equatorial | 0.24
3: C1-O2-C3-O4 -6°; O2-C3-N5-S6 -22°; C3-N5-S6-O7 -39°; N5-S6-C9-C10 45°; S6 on C9 equatorial | 1.35
4: C1-O2-C3-O4 0°; O2-C3-N5-S6 175°; C3-N5-S6-O7 -171°; N5-S6-C9-C10 176° | 3.41